Computed isomers (isolated molecules, 298.15 K)

**C11H10F2O3 (±0.7 kcal/mol)**

isomer: ΔH relative to the lowest isomer listed (kcal/mol)
- O[C@H](Cc1ccco1)c1coc(C(F)F)c1: 31.6
- COc1ccc(C(=O)CC(=O)C(F)F)cc1: 14.5
- O=C(/C=C/[C@H](O)C(F)F)Oc1ccccc1: 8.6
- O=C1OC[C@H](Oc2ccccc2)[C@H]1C(F)F: 0.0

**C3H5ClN2OS (±0.4 kcal/mol)**

- S=C(NCl)N[C@H]1CO1: 61.3
- O=CNC(=S)NCCl: 0.0

**C5H9BF3NO4 (±0.2 kcal/mol)**

- OB(O)N1C[C@H](O)C[C@H]1OC(F)(F)F: 2.6
- OB(O)N1C[C@H](O)C[C@@H]1OC(F)(F)F: 0.0